# Calculated geometry (gas phase, Å, at the energy minimum)

22
C6H11O4P
H 2.11 0.08 0.33
C 1.97 2.18 0.02
C 1.64 0.93 0.84
O 2.53 3.15 0.73
C -1.60 -2.13 0.46
H -1.49 -2.58 -2.57
H 2.63 2.80 1.63
H -1.63 0.60 -0.29
O 1.73 2.27 -1.15
H -2.58 -1.68 0.31
H -0.12 0.88 -1.21
O 2.13 1.06 2.15
H -0.81 -1.03 -3.08
H -1.68 -3.21 0.33
C 0.13 0.68 0.88
H -1.27 -1.93 1.47
C -1.35 -1.54 -2.28
O -0.41 0.70 1.97
P -0.37 -1.47 -0.73
H 1.34 0.97 2.72
C -0.58 0.35 -0.38
H -2.33 -1.07 -2.15

Structure: CP(C)CC(=O)[C@H](O)C(=O)O